# Computed enthalpies of isomers (isolated molecules, 298.15 K)

## C7H10F3NO3S (±1 kJ/mol)

isomer	relative enthalpy (kJ/mol)
COC(=O)[C@]1(OC(F)(F)F)CS[C@@H](N)C1	0.0
COC(=O)[C@]1(OC(F)(F)F)CS[C@H](N)C1	0.3

## C8H7FO3 (±2 kJ/mol)

isomer	relative enthalpy (kJ/mol)
O=C(/C=C(\O)F)Cc1ccco1	0.0
O=C(/C=C/c1ccco1)OCF	17.1
O=C(/C=C(\O)c1ccco1)CF	21.6
O=C(F)/C=C/[C@H](O)c1ccco1	32.7
O=C(/C=C/F)OCc1ccco1	54.2
O=C(CF)C(=O)Cc1ccco1	69.2
Fc1ccc([C@H]2OCOO2)cc1	243.4
Fc1ccc([C@H]2COOO2)cc1	446.7

## C7H10 (±0.7 kJ/mol)

isomer	relative enthalpy (kJ/mol)
C=C/C=C/CC=C	0.0
C=C/C=C\CC=C	5.7

## C7H6ClN3 (±2 kJ/mol)

isomer	relative enthalpy (kJ/mol)
N#Cc1ccc(NN)c(Cl)c1	0.0
C#Cc1cc(NC)nc(Cl)n1	57.2